# Geometry, calculated (isolated molecules, Å, at the energy minimum)

37
C11H21NO4
H -0.194 2.871 5.182
N 1.746 0.767 -2.127
O -2.801 -0.131 1.096
H -2.149 -1.052 -0.639
H -0.269 0.702 -2.628
C -0.560 1.296 4.091
C 0.745 -0.471 0.275
C 0.870 -0.052 -4.293
H 2.863 -0.671 -1.145
H 0.679 1.057 2.399
H -0.596 -2.011 0.830
H 1.589 -0.798 0.894
O 2.136 -1.490 -2.811
H -2.846 -0.063 3.128
H 2.617 1.126 -2.496
C 1.950 -0.607 -1.744
H -1.616 1.260 4.372
H 0.785 0.617 0.183
H -0.019 0.578 4.718
H 0.147 -1.813 -3.272
O -0.043 2.607 4.274
H -0.930 1.650 2.018
C -1.783 -0.361 0.120
C -0.380 0.935 2.633
H 1.752 0.237 -4.868
O 0.844 -1.063 -1.012
H 0.660 1.944 -3.454
C -2.351 -0.636 2.346
H -0.362 -1.185 3.018
C 0.681 0.907 -3.124
H -2.629 -1.691 2.455
H -1.548 0.592 -0.361
C -0.567 -0.920 0.869
H 0.007 -0.026 -4.961
C -0.833 -0.488 2.321
C 1.062 -1.457 -3.751
H 1.342 -2.158 -4.534
SMILES: OCC[C@H]1COC[C@H]1CO[C@@H]1NCCCO1

28
C16H10N2
N -2.012 -2.675 2.546
H 3.160 3.828 0.068
C 1.910 2.361 -0.900
C 0.454 0.642 -1.845
H 2.632 3.062 2.352
C -0.910 -1.168 1.071
C 0.753 1.081 -3.109
N -3.282 -3.889 0.351
H 1.080 1.157 2.698
C 0.733 0.845 0.623
C 1.635 2.166 -3.300
C -2.854 -3.696 2.687
H -0.219 -0.190 -1.695
C 2.485 2.998 0.227
C -1.804 -2.258 1.289
C 1.312 1.491 1.697
C -3.483 -4.301 1.605
H 1.864 2.502 -4.302
C 2.191 2.572 1.497
H -3.033 -4.043 3.695
H -2.265 -2.514 -0.804
C -0.156 -0.245 0.852
H 0.312 0.593 -3.967
C -2.445 -2.870 0.202
H -4.161 -5.131 1.749
C 2.201 2.790 -2.219
H 2.879 3.622 -2.357
C 1.023 1.271 -0.711
SMILES: C(#Cc1cccc2ccccc12)c1cnccn1

21
C7H10N2OS
C 0.044 -0.180 0.491
H 3.353 0.409 2.131
C -2.156 -1.051 0.451
H 2.560 2.672 -1.442
S 0.773 1.098 -1.783
C 2.361 1.863 -2.137
N 1.496 -0.428 2.366
H -3.648 -0.111 -0.769
H -1.801 -2.051 0.710
H 2.277 2.250 -3.150
H -0.431 -1.177 2.339
H -2.432 -0.532 1.372
C 2.394 0.234 1.663
C -3.314 -1.113 -0.510
H 3.159 1.130 -2.080
H -4.144 -1.650 -0.054
C 0.308 -0.635 1.767
N 2.250 0.720 0.420
O -1.107 -0.333 -0.197
C 1.081 0.515 -0.166
H -3.023 -1.629 -1.422
SMILES: CCOc1cncnc1SC

25
C11H12ClN
C 0.004 -0.778 -0.849
C -0.150 0.854 1.940
H 2.523 2.815 0.898
C 1.956 0.262 0.577
H -0.531 1.656 2.568
H 2.972 0.589 0.389
H 2.670 -1.638 0.903
H 0.000 -0.040 2.543
H -2.188 0.719 -2.979
H -0.481 -2.385 0.470
C 1.586 2.529 1.356
C -1.806 0.039 -2.232
H 0.178 0.841 -2.248
Cl -4.300 -0.994 -2.176
H 2.133 -0.935 -1.231
N 1.776 -1.163 0.906
C -0.481 0.098 -1.819
H 1.024 3.300 1.864
C -2.647 -0.911 -1.665
H -2.858 -2.523 -0.273
C -0.857 -1.722 -0.296
H -0.906 0.612 1.193
C 1.136 1.272 1.295
C -2.185 -1.794 -0.700
C 1.431 -0.703 -0.437
SMILES: C=C(C)[C@H]1N[C@H]1c1ccc(Cl)cc1